Computed isomers (isolated molecules, 298.15 K):

C8H11NO (±0.02 eV)

{"isomer": "C#CCC/C(=N\\C)[C@H]1CO1", "relative_enthalpy_ev": 2.664}
{"isomer": "N#CC/C=C/OCC1CC1", "relative_enthalpy_ev": 1.165}
{"isomer": "C=C[C@H](N=C=O)C1CCC1", "relative_enthalpy_ev": 0.387}
{"isomer": "C=C/C=C/C(=C)NC(C)=O", "relative_enthalpy_ev": 0.000}

C14H18ClN3O4S2 (±0.04 eV)

{"isomer": "C=Cc1cc(SC)c([C@](O)([C@H]2S[C@H](Cl)CC[C@H]2C(N)=O)[N+](=O)[O-])[nH]1", "relative_enthalpy_ev": 1.602}
{"isomer": "C[C@H](CO)c1c(SCO)cc(Cl)c2nc(S(=O)(=O)NCN)ccc12", "relative_enthalpy_ev": 0.000}

C11H14OS (±0.01 eV)

{"isomer": "S[C@H]1C[C@@H](Cc2ccccc2)CO1", "relative_enthalpy_ev": 0.009}
{"isomer": "S[C@H]1C[C@H](Cc2ccccc2)CO1", "relative_enthalpy_ev": 0.000}

C17H17N5OS (±0.015 eV)

{"isomer": "C(=N/c1nnon1)/[C@H]1CC[C@H](CSc2cccc3ccncc23)C1", "relative_enthalpy_ev": 0.266}
{"isomer": "C(=N/c1nnon1)/[C@H]1CC[C@@H](CSc2cccc3ccncc23)C1", "relative_enthalpy_ev": 0.203}
{"isomer": "C(=N\\c1nnon1)/[C@H]1CC[C@@H](CSc2cccc3ccncc23)C1", "relative_enthalpy_ev": 0.120}
{"isomer": "C(=N\\c1nnon1)/[C@H]1CC[C@H](CSc2cccc3ccncc23)C1", "relative_enthalpy_ev": 0.000}